Calculated bonds broken and formed (isolated molecules, 298.15 K, bond dissociation enthalpies in kcal/mol, ±0.5 kcal/mol):

CSCSC + [H][H] -> CSC + CS
Broken: C-S in CSCSC 66.4, H-H in [H][H] 104.1
Formed: C-H in CSC 93.5, S-H in CS 86.1
ΔH = 170.5 - 179.6 = -9.1 kcal/mol

CSCSCC(=O)O + O -> CSCO + O=C(O)CS
Broken: C-S in CSCSCC(=O)O 69.0, O-H in O 118.6
Formed: C-O in CSCO 88.1, S-H in O=C(O)CS 87.8
ΔH = 187.6 - 175.9 = 11.7 kcal/mol

CSCSCC(F)(F)F + N -> CSN + CSCC(F)(F)F
Broken: S-C in CSCSCC(F)(F)F 68.4, N-H in N 107.2
Formed: S-N in CSN 67.1, C-H in CSCC(F)(F)F 95.1
ΔH = 175.6 - 162.2 = 13.4 kcal/mol

CSCSCF + S -> CSCSCS + F
Broken: C-F in CSCSCF 105.5, S-H in S 90.9
Formed: C-S in CSCSCS 67.8, F-H in F 136.3
ΔH = 196.4 - 204.1 = -7.7 kcal/mol